Proton affinities (computed, isolated molecules, 298.15 K, ±0.02 eV):

C=CC=CC(=O)P(C)C:

| ion formed | atom | proton affinity (eV) |
| --- | --- | --- |
| C=CC=CC(=O)[PH+](C)C | P | 9.666 |
| C=CC=CC(=[OH+])P(C)C | O | 9.209 |

N#CC1CCCN1:

| ion formed | atom | proton affinity (eV) |
| --- | --- | --- |
| N#CC1CCC[NH2+]1 | N | 9.161 |
| [NH+]#CC1CCCN1 | N | 8.408 |

CC(=O)CC(=O)NCO:

| ion formed | atom | proton affinity (eV) |
| --- | --- | --- |
| CC(=O)CC(=[OH+])NCO | O | 9.296 |

C=NC:

| ion formed | atom | proton affinity (eV) |
| --- | --- | --- |
| C=[NH+]C | N | 9.322 |

NCN1CCC(C=O)C1:

| ion formed | atom | proton affinity (eV) |
| --- | --- | --- |
| NC[NH+]1CCC(C=O)C1 | N | 10.184 |
| [NH3+]CN1CCC(C=O)C1 | N | 10.007 |

C1CC2CNSC2CS1:

| ion formed | atom | proton affinity (eV) |
| --- | --- | --- |
| C1CC2C[NH2+]SC2CS1 | N | 9.450 |
| C1CC2CN[SH+]C2CS1 | S | 8.923 |
| C1CC2CNSC2C[SH+]1 | S | 8.765 |

COCC(=O)C=C(O)F:

| ion formed | atom | proton affinity (eV) |
| --- | --- | --- |
| COCC(=[OH+])C=C(O)F | O | 8.766 |

BrC1CCCCNC1:

| ion formed | atom | proton affinity (eV) |
| --- | --- | --- |
| BrC1CCCC[NH2+]C1 | N | 9.822 |

OCC1C=CC1:

| ion formed | atom | proton affinity (eV) |
| --- | --- | --- |
| [OH2+]CC1C=CC1 | O | 8.327 |

CN(C)C(=O)CP(C)C:

| ion formed | atom | proton affinity (eV) |
| --- | --- | --- |
| CN(C)C(=O)C[PH+](C)C | P | 10.196 |
| CN(C)C(=[OH+])CP(C)C | O | 9.715 |